Conformers, calculated (gas phase, atoms numbered as in the SMILES, hydrogens last, from a machine-learned potential, ±0.4 kJ/mol)

C#CC[C@H]1CC[C@@H](OC(F)(F)F)CC1:

conformer,shape,energy above the lowest (kJ/mol)
1,C2-C3-C4-C5 176°; C6-C7-O8-C9 -105°; C7-O8-C9-F10 178°; C3 on C4 equatorial; O8 on C7 axial,0.0
2,C2-C3-C4-C5 176°; C6-C7-O8-C9 -134°; C7-O8-C9-F10 62°; C3 on C4 equatorial; O8 on C7 axial,0.0
3,C2-C3-C4-C5 -62°; C6-C7-O8-C9 -104°; C7-O8-C9-F10 57°; C3 on C4 equatorial; O8 on C7 axial,1.6
4,C2-C3-C4-C5 -62°; C6-C7-O8-C9 -173°; C7-O8-C9-F10 -80°; C3 on C4 equatorial; O8 on C7 axial,4.2
5,C2-C3-C4-C5 -66°; C6-C7-O8-C9 -147°; C7-O8-C9-F10 63°,26.2

C#CC[C@H]1CC[C@H](OC(F)(F)F)CC1:

conformer,shape,energy above the lowest (kJ/mol)
1,C2-C3-C4-C5 61°; C6-C7-O8-C9 133°; C7-O8-C9-F10 177°; C3 on C4 equatorial; O8 on C7 equatorial,0.0
2,C2-C3-C4-C5 176°; C6-C7-O8-C9 133°; C7-O8-C9-F10 57°; C3 on C4 equatorial; O8 on C7 equatorial,0.1
3,C2-C3-C4-C5 -62°; C6-C7-O8-C9 132°; C7-O8-C9-F10 58°; C3 on C4 equatorial; O8 on C7 equatorial,0.1
4,C2-C3-C4-C5 175°; C6-C7-O8-C9 170°; C7-O8-C9-F10 -163°; C3 on C4 equatorial; O8 on C7 equatorial,3.4
5,C2-C3-C4-C5 -62°; C6-C7-O8-C9 -41°; C7-O8-C9-F10 -167°; C3 on C4 equatorial; O8 on C7 equatorial,11.9

C#CC[C@H]1CC[C@@H](OC)CC1:

conformer,shape,energy above the lowest (kJ/mol)
1,C2-C3-C4-C5 61°; C6-C7-O8-C9 -68°; C3 on C4 equatorial; O8 on C7 axial,0.0
2,C2-C3-C4-C5 176°; C6-C7-O8-C9 -73°; C3 on C4 equatorial; O8 on C7 axial,0.5
3,C2-C3-C4-C5 -63°; C6-C7-O8-C9 -171°; C3 on C4 equatorial; O8 on C7 axial,2.2
4,C2-C3-C4-C5 176°; C6-C7-O8-C9 -165°; C3 on C4 axial; O8 on C7 equatorial,6.1
5,C2-C3-C4-C5 175°; C6-C7-O8-C9 -73°; C3 on C4 axial; O8 on C7 equatorial,6.4